## Heats of reaction, computed (isolated molecules, 298.15 K, ±0.5 kcal/mol)

| reaction | type | ΔH (kcal/mol) | Gibbs energy of reaction (kcal/mol) |
| --- | --- | --- | --- |
| CC(Br)P(C)C → C=CP(C)C + hydrogen bromide (Br) | loss of hydrogen bromide | 19.4 | 8.4 |
| CC(Br)P(C)C + methane (C) → ethane (CC) + CP(C)CBr | exchange of groups with methane | 4.2 | 3.2 |
| CC(Br)P(C)C + chlorine (ClCl) → CP(C)C(C)(Cl)Br + hydrogen chloride (Cl) | chlorination of a saturated carbon | -27.0 | -26.1 |
| CC(Br)P(C)C + hydrogen chloride (Cl) → CC(Cl)P(C)C + hydrogen bromide (Br) | exchange of bromine for chlorine | 2.5 | 2.5 |
| Sc1cc[nH]n1 + nitric acid (O[N+](=O)[O-]) → O=[N+]([O-])c1c[nH]nc1S + water (O) | nitration of the aromatic ring with nitric acid | -27.8 | -26.0 |
| Sc1cc[nH]n1 + chlorine (ClCl) → Sc1n[nH]cc1Cl + hydrogen chloride (Cl) | chlorination of the aromatic ring | -25.7 | -25.4 |
| Sc1cc[nH]n1 + nitric acid (O[N+](=O)[O-]) → O=[N+]([O-])c1cc(S)n[nH]1 + water (O) | nitration of the aromatic ring with nitric acid | -25.6 | -24.3 |
| Sc1cc[nH]n1 + chlorine (ClCl) → Sc1cc(Cl)[nH]n1 + hydrogen chloride (Cl) | chlorination of the aromatic ring | -26.0 | -25.6 |